**Calculated electron affinities of radicals (gas phase, 298.15 K, ±0.02 eV)**

radical,anion,electron affinity (eV)
COCC([NH])COC,COCC([NH-])COC,0.967
COCC([NH])CC(C)C,COCC([NH-])CC(C)C,1.065
COC(=O)CC([NH])Cc1ccccc1,COC(=O)CC([NH-])Cc1ccccc1,1.247
COCC([NH])CNC(C)=O,COCC([NH-])CNC(C)=O,1.550
CS(=O)(=O)CC(N)CC[NH],CS(=O)(=O)CC(N)CC[NH-],1.586
[CH2]C(=O)NCC(N)COC,[CH2-]C(=O)NCC(N)COC,1.610
COCC([NH])C[N+](=O)[O-],COCC([NH-])C[N+](=O)[O-],1.627
COCC(N)[CH]C(N)=O,COCC(N)[CH-]C(N)=O,1.688
CS(=O)(=O)CC([NH])CC1CC1,CS(=O)(=O)CC([NH-])CC1CC1,1.713
CS(=O)(=O)CC([NH])CCN,CS(=O)(=O)CC([NH-])CCN,1.724
COC(=O)CC([NH])C[N+](=O)[O-],COC(=O)CC([NH-])C[N+](=O)[O-],1.828
COC(=O)[CH]C(N)Cc1ccccc1,COC(=O)[CH-]C(N)Cc1ccccc1,1.878
CS(=O)(=O)CC([NH])CBr,CS(=O)(=O)CC([NH-])CBr,2.025
CS(=O)(=O)CC([NH])CCO,CS(=O)(=O)CC([NH-])CCO,2.067
CS(=O)(=O)[CH]C(N)CC1CC1,CS(=O)(=O)[CH-]C(N)CC1CC1,2.195
CS(=O)(=O)CC(N)[CH]C(N)=O,CS(=O)(=O)CC(N)[CH-]C(N)=O,2.225
CS(=O)(=O)[CH]C(N)CCN,CS(=O)(=O)[CH-]C(N)CCN,2.233
COC(=O)[CH]C(N)C[N+](=O)[O-],COC(=O)[CH-]C(N)C[N+](=O)[O-],2.327
[CH2]S(=O)(=O)CC(N)CC1CC1,[CH2-]S(=O)(=O)CC(N)CC1CC1,2.377
CS(=O)(=O)[CH]C(N)CCO,CS(=O)(=O)[CH-]C(N)CCO,2.423
[CH2]S(=O)(=O)CC(N)CCN,[CH2-]S(=O)(=O)CC(N)CCN,2.434
CS(=O)(=O)[CH]C(N)CC(N)=O,CS(=O)(=O)[CH-]C(N)CC(N)=O,2.469
CS(=O)(=O)[CH]C(N)CBr,CS(=O)(=O)[CH-]C(N)CBr,2.515
[CH2]S(=O)(=O)CC(N)CBr,[CH2-]S(=O)(=O)CC(N)CBr,2.583
[CH2]S(=O)(=O)CC(N)CCO,[CH2-]S(=O)(=O)CC(N)CCO,2.621
[CH2]S(=O)(=O)CC(N)CC(N)=O,[CH2-]S(=O)(=O)CC(N)CC(N)=O,2.750
CS(=O)(=O)CC(N)CC[O],CS(=O)(=O)CC(N)CC[O-],2.768
COCC(N)C[N]C(C)=O,COCC(N)C[N-]C(C)=O,2.814
COCC(N)CC([NH])=O,COCC(N)CC([NH-])=O,3.079
CS(=O)(=O)CC(N)CC([NH])=O,CS(=O)(=O)CC(N)CC([NH-])=O,3.425